Bonds broken and formed, calculated (isolated molecules, 298.15 K, bond dissociation enthalpies in kcal/mol, ±0.5 kcal/mol)

C=C(O)CF + ClCl → C=C(O)C(F)Cl + Cl
Broken: C-H in C=C(O)CF 87.2, Cl-Cl in ClCl 57.8
Formed: C-Cl in C=C(O)C(F)Cl 71.4, H-Cl in Cl 103.0
ΔH = 145.0 - 174.4 = -29.4 kcal/mol

C=C(O)CO + F → OCF + C=CO
Broken: C-C in C=C(O)CO 98.7, F-H in F 136.3
Formed: C-F in OCF 116.6, C-H in C=CO 109.4
ΔH = 235.0 - 226.0 = 9.0 kcal/mol

C=C(O)COC(C)=O + Br → CC(=O)OCBr + C=CO
Broken: C-C in C=C(O)COC(C)=O 102.0, Br-H in Br 87.2
Formed: C-Br in CC(=O)OCBr 66.2, C-H in C=CO 109.4
ΔH = 189.2 - 175.6 = 13.6 kcal/mol

C=C(O)COc1ccccc1 + S → SCOc1ccccc1 + C=CO
Broken: C-C in C=C(O)COc1ccccc1 98.8, S-H in S 90.9
Formed: C-S in SCOc1ccccc1 72.1, C-H in C=CO 109.4
ΔH = 189.7 - 181.5 = 8.2 kcal/mol

C=C(O)Cc1ccc(C)cc1 + F → C=C(O)CF + Cc1ccccc1
Broken: C-C in C=C(O)Cc1ccc(C)cc1 91.1, F-H in F 136.3
Formed: C-F in C=C(O)CF 98.5, C-H in Cc1ccccc1 112.9
ΔH = 227.4 - 211.4 = 16.0 kcal/mol